Calculated vibrations (isolated molecules, harmonic):

CC[C@@H](C#N)Cc1ccc([N+](=O)[O-])cc1, C11H12N2O2:

Frequencies (harmonic, cm-1): 28, 44, 45, 59, 100, 129, 156, 194, 227, 238, 269, 293, 357, 385, 414, 418, 502, 529, 541, 597, 641, 656, 707, 752, 772, 817, 829, 850, 871, 878, 925, 983, 988, 996, 1035, 1038, 1075, 1121, 1131, 1134, 1144, 1198, 1199, 1236, 1276, 1303, 1334, 1345, 1360, 1377, 1383, 1387, 1427, 1450, 1490, 1500, 1509, 1516, 1536, 1587, 1652, 1656, 2288, 3039, 3042, 3044, 3052, 3086, 3104, 3119, 3129, 3179, 3194, 3235, 3236
Zero-point energy: 5.848 eV
Entropy at 298.15 K (vibrations below 60 cm^-1 counted as 60): 502.2 J/(mol K)
Rotational constants (GHz): 1.618, 0.257, 0.240

CC[C@@H](C#N)Cc1ccccc1, C11H13N:

Frequencies (harmonic, cm-1): 34, 56, 69, 107, 146, 198, 226, 269, 272, 350, 411, 414, 464, 536, 570, 604, 629, 711, 750, 778, 826, 840, 860, 923, 929, 974, 989, 1007, 1019, 1038, 1050, 1073, 1100, 1123, 1140, 1174, 1200, 1222, 1236, 1285, 1311, 1328, 1343, 1365, 1379, 1388, 1424, 1488, 1494, 1498, 1509, 1516, 1534, 1633, 1654, 2287, 3036, 3039, 3046, 3052, 3090, 3100, 3117, 3124, 3165, 3172, 3188, 3197, 3209
Zero-point energy: 5.783 eV
Entropy at 298.15 K (vibrations below 60 cm^-1 counted as 60): 447.5 J/(mol K)
Rotational constants (GHz): 1.922, 0.490, 0.456

CC[C@@H](C#N)OC, C5H9NO:

Frequencies (harmonic, cm-1): 91, 108, 156, 191, 198, 251, 267, 389, 427, 557, 604, 766, 865, 949, 993, 1074, 1131, 1143, 1182, 1190, 1240, 1282, 1334, 1378, 1387, 1427, 1484, 1500, 1504, 1511, 1517, 1518, 2284, 2990, 3011, 3044, 3065, 3078, 3106, 3126, 3133, 3158
Zero-point energy: 3.695 eV
Entropy at 298.15 K (vibrations below 60 cm^-1 counted as 60): 371.3 J/(mol K)
Rotational constants (GHz): 3.560, 2.064, 1.406